## Computed vibrations of C1CO[C@H]2C[C@H]3CC[C@@H]3CC[C@@H]2C1, C12H20O (gas phase, harmonic)

Harmonic vibrations (cm^-1): 75, 100, 148, 193, 218, 275, 289, 297, 336, 347, 374, 434, 459, 473, 524, 555, 595, 631, 747, 814, 816, 843, 884, 892, 913, 919, 942, 946, 967, 985, 1008, 1038, 1054, 1063, 1081, 1084, 1114, 1129, 1146, 1150, 1168, 1172, 1208, 1213, 1228, 1237, 1251, 1259, 1262, 1267, 1288, 1298, 1305, 1316, 1325, 1343, 1360, 1372, 1381, 1385, 1390, 1396, 1409, 1414, 1422, 1482, 1487, 1490, 1493, 1495, 1504, 1510, 1510, 2929, 2972, 3001, 3010, 3018, 3019, 3024, 3026, 3032, 3036, 3052, 3054, 3056, 3068, 3072, 3077, 3086, 3102, 3112, 3124
Zero-point energy: 797.7 kJ/mol
Entropy at 298.15 K (vibrations below 60 cm^-1 counted as 60): 428.9 J/(mol K)
Rotational constants (GHz): 1.678, 0.531, 0.429